Geometry and vibrations (computed, isolated molecules, Å, at the energy minimum)

NCCC(=O)NC[N+](=O)[O-], C4H9N3O3

Vibrational wavenumbers, cm⁻¹: 43, 50, 68, 88, 178, 217, 292, 308, 349, 359, 458, 511, 561, 619, 709, 726, 774, 860, 871, 891, 920, 972, 1016, 1091, 1110, 1149, 1204, 1256, 1302, 1309, 1325, 1357, 1381, 1410, 1428, 1466, 1472, 1517, 1583, 1627, 1658, 1772, 3028, 3046, 3096, 3122, 3133, 3194, 3435, 3504, 3590
Zero-point energy: 96.4 kcal/mol
Entropy at 298.15 K (vibrations below 60 cm^-1 counted as 60): 424.3 J/(mol K)
Rotational constants (GHz): 2.176, 0.872, 0.741

19
C4H9N3O3
O -0.76 -2.26 -0.17
H -1.05 2.07 -1.31
O -2.12 0.76 0.52
C -0.92 0.76 0.32
H 2.51 1.23 -0.88
O -1.51 -3.17 1.64
N -0.99 -2.27 1.02
C 0.66 0.80 -1.66
H 0.85 1.38 -2.57
C -0.25 1.61 -0.74
H 0.32 2.40 -0.26
H 0.11 -1.43 2.57
H 0.16 -0.12 -1.96
H 0.87 -0.11 0.67
H 2.40 -0.28 -1.49
N 1.90 0.42 -0.96
C -0.60 -1.04 1.85
H -1.52 -0.74 2.33
N -0.06 -0.01 1.06

NCCNC(=O)CBr, C4H9BrN2O

Vibrational wavenumbers, cm⁻¹: 34, 46, 76, 123, 176, 242, 279, 300, 370, 502, 549, 608, 669, 711, 820, 892, 899, 927, 1003, 1018, 1108, 1155, 1179, 1203, 1248, 1255, 1308, 1335, 1397, 1432, 1452, 1512, 1516, 1568, 1662, 1729, 3012, 3021, 3090, 3119, 3121, 3186, 3513, 3594, 3602
Zero-point energy: 88.0 kcal/mol
Entropy at 298.15 K (vibrations below 60 cm^-1 counted as 60): 416.6 J/(mol K)
Rotational constants (GHz): 1.837, 0.739, 0.539

17
C4H9BrN2O
H -0.09 1.40 1.38
N 0.39 -0.16 0.12
H 0.03 -0.76 -0.60
H 3.29 -0.05 -1.13
H -0.87 -0.13 1.79
N -2.33 -0.31 -0.50
H -3.00 -0.07 -1.22
H -2.81 -0.88 0.18
C -1.78 0.89 0.13
H -2.50 1.42 0.77
O 2.23 0.66 1.17
H 3.27 -1.44 -0.03
H -1.48 1.58 -0.66
C -0.57 0.52 0.96
C 2.66 -0.77 -0.63
C 1.71 -0.03 0.30
Br 1.84 -1.86 -2.02